Conformers (computed, gas phase, atoms numbered as in the SMILES, hydrogens last, ±0.1 kcal/mol):

**CP(C)[C@@H](C=O)/C=C\c1ccc(C#N)cc1**

conformer	shape	relative energy (kcal/mol)
1	C1-P2-C4-C5 -63°; P2-C4-C5-O6 90°; P2-C4-C7-C8 99°; C7-C8-C9-C10 140°	0.00
2	C1-P2-C4-C5 177°; P2-C4-C5-O6 106°; P2-C4-C7-C8 99°; C7-C8-C9-C10 -131°	0.47
3	C1-P2-C4-C5 170°; P2-C4-C5-O6 -106°; P2-C4-C7-C8 120°; C7-C8-C9-C10 46°	0.77
4	C1-P2-C4-C5 -60°; P2-C4-C5-O6 92°; P2-C4-C7-C8 83°; C7-C8-C9-C10 -122°	1.78

**CP(C)[C@@H](C=O)/C=C/c1cccs1**

conformer	shape	relative energy (kcal/mol)
1	C1-P2-C4-C5 175°; P2-C4-C5-O6 104°; P2-C4-C7-C8 96°; C7-C8-C9-C10 -177°	0.00
2	C1-P2-C4-C5 173°; P2-C4-C5-O6 -98°; P2-C4-C7-C8 115°; C7-C8-C9-C10 -176°	0.69
3	C1-P2-C4-C5 -83°; P2-C4-C5-O6 104°; P2-C4-C7-C8 95°; C7-C8-C9-C10 -1°	1.01
4	C1-P2-C4-C5 54°; P2-C4-C5-O6 -89°; P2-C4-C7-C8 104°; C7-C8-C9-C10 -179°	1.48

**CP(C)/C=C/[C@@H](C=O)C(=O)O**

conformer	shape	relative energy (kcal/mol)
1	C1-P2-C4-C5 -121°; C4-C5-C6-C7 97°; C5-C6-C7-O8 117°; C5-C6-C9-O10 -23°; C6-C9-O11-H22 176°	0.00
2	C1-P2-C4-C5 131°; C4-C5-C6-C7 -95°; C5-C6-C7-O8 -101°; C5-C6-C9-O10 -78°; C6-C9-O11-H22 -179°	0.31
3	C1-P2-C4-C5 132°; C4-C5-C6-C7 112°; C5-C6-C7-O8 -112°; C5-C6-C9-O10 -62°; C6-C9-O11-H22 -180°	0.35
4	C1-P2-C4-C5 136°; C4-C5-C6-C7 116°; C5-C6-C7-O8 95°; C5-C6-C9-O10 86°; C6-C9-O11-H22 -11°; hydrogen bond O11-H···O8 1.79 Å	1.31
5	C1-P2-C4-C5 133°; C4-C5-C6-C7 115°; C5-C6-C7-O8 92°; C5-C6-C9-O10 89°; C6-C9-O11-H22 -12°; hydrogen bond O11-H···O8 1.80 Å	1.31

**CP(C)/C=C/[C@@H](C=O)C(F)F**

conformer	shape	relative energy (kcal/mol)
1	C1-P2-C4-C5 -133°; C4-C5-C6-C7 -25°; C5-C6-C7-O8 104°; C5-C6-C9-F10 53°	0.00
2	C1-P2-C4-C5 -129°; C4-C5-C6-C7 109°; C5-C6-C7-O8 99°; C5-C6-C9-F10 173°	0.01
3	C1-P2-C4-C5 -125°; C4-C5-C6-C7 113°; C5-C6-C7-O8 98°; C5-C6-C9-F10 57°	0.03
4	C1-P2-C4-C5 -127°; C4-C5-C6-C7 118°; C5-C6-C7-O8 -166°; C5-C6-C9-F10 60°	0.64
5	C1-P2-C4-C5 -135°; C4-C5-C6-C7 124°; C5-C6-C7-O8 -12°; C5-C6-C9-F10 175°	0.65

**CP(C)/C=C\[C@@H](C=O)C(F)F**

conformer	shape	relative energy (kcal/mol)
1	C1-P2-C4-C5 132°; C4-C5-C6-C7 99°; C5-C6-C7-O8 100°; C5-C6-C9-F10 174°	0.00
2	C1-P2-C4-C5 135°; C4-C5-C6-C7 93°; C5-C6-C7-O8 102°; C5-C6-C9-F10 55°	0.01
3	C1-P2-C4-C5 123°; C4-C5-C6-C7 113°; C5-C6-C7-O8 95°; C5-C6-C9-F10 58°	0.04
4	C1-P2-C4-C5 104°; C4-C5-C6-C7 126°; C5-C6-C7-O8 97°; C5-C6-C9-F10 175°	0.08
5	C1-P2-C4-C5 143°; C4-C5-C6-C7 -42°; C5-C6-C7-O8 157°; C5-C6-C9-F10 -56°	0.78

**CP(C)/C=C\[C@@H](C=O)C(N)=O**

conformer	shape	relative energy (kcal/mol)
1	C1-P2-C4-C5 98°; C4-C5-C6-C7 128°; C5-C6-C7-O8 99°; C5-C6-C9-N10 -94°; C6-C9-N10-H22 -15°; hydrogen bond N10-H···O8 1.98 Å	0.00
2	C1-P2-C4-C5 136°; C4-C5-C6-C7 148°; C5-C6-C7-O8 -14°; C5-C6-C9-N10 89°; C6-C9-N10-H22 -7°	0.78
3	C1-P2-C4-C5 158°; C4-C5-C6-C7 138°; C5-C6-C7-O8 -108°; C5-C6-C9-N10 94°; C6-C9-N10-H22 -10°	1.24